Geometry, calculated (gas phase, Å, at the energy minimum):

COc1cc(N)cc([C@H](N)CCc2ccccc2)c1O, C16H20N2O2

40
COc1cc(N)cc([C@H](N)CCc2ccccc2)c1O
C -0.168 1.198 1.094
C -0.777 1.079 -1.236
H 0.342 1.225 3.136
N 1.420 2.752 2.255
H 0.782 -1.252 2.741
H 0.131 -2.816 -2.860
C -0.440 -2.608 -0.798
H -0.742 -2.262 1.297
H -0.552 0.895 -4.471
C 2.039 -1.423 -0.426
C 0.421 -2.463 -1.880
H 2.347 -1.760 -2.520
C -2.055 0.652 -0.910
O 1.415 1.787 -0.603
C 0.161 1.370 -0.243
H -2.780 0.433 -1.680
C 0.858 1.401 2.188
O -0.305 1.243 -2.508
C -0.061 -2.157 0.462
H 1.860 2.965 1.368
H 2.626 0.565 3.000
H -1.725 0.656 2.460
C 2.017 0.405 2.109
H -4.166 -0.439 0.088
N -3.719 0.142 0.778
H -1.408 -3.071 -0.934
C -1.121 0.759 -3.557
H -2.052 1.323 -3.621
H 2.437 -1.678 2.368
H 0.670 3.424 2.367
C 1.595 -1.067 2.034
H -3.785 -0.287 1.688
C 1.665 -1.870 -1.687
C 1.177 -1.550 0.666
H 3.007 -0.960 -0.291
H -1.341 -0.300 -3.413
C -1.462 0.782 1.416
H 1.451 1.746 -1.565
C -2.406 0.508 0.434
H 2.641 0.657 1.251

Rotational constants (GHz): 0.408, 0.361, 0.305

C#CC=[N+]=[N-], C3H2N2

7
C#CC=[N+]=[N-]
H 1.680 0.690 0.184
N 1.060 -1.167 -0.329
C 0.817 0.072 0.016
C -0.519 0.503 0.143
H -2.654 1.243 0.357
N 1.273 -2.239 -0.629
C -1.656 0.898 0.258

Rotational constants (GHz): 28.066, 2.966, 2.683

COC(=O)CCCCCN, C7H15NO2

25
COC(=O)CCCCCN
C 1.764 0.053 1.034
C -3.025 0.857 -0.420
H -1.646 2.347 0.277
H -3.757 2.013 -1.934
H 1.396 -0.353 1.978
C 3.125 -3.186 -0.029
H -0.984 0.152 1.290
H 3.608 -3.884 0.645
H 0.740 1.928 1.042
H 2.713 0.543 1.263
H -1.273 1.714 -1.317
N -4.030 1.744 -0.997
H -3.003 -0.056 -1.018
H -0.590 -0.456 -0.311
O 1.864 -1.145 -1.062
C -0.629 0.450 0.298
C -1.617 1.429 -0.318
H 2.261 -3.644 -0.503
H -3.369 0.564 0.574
H -4.085 2.601 -0.461
H 1.132 1.331 -0.563
O 2.720 -2.082 0.787
H 3.816 -2.853 -0.798
C 0.774 1.030 0.422
C 2.094 -1.098 0.120

Rotational constants (GHz): 3.348, 0.423, 0.401

CCc1ccc(C(C)(C)C)cc1S, C12H18S

31
CCc1ccc(C(C)(C)C)cc1S
H 0.761 -0.345 -5.413
H -2.754 0.588 1.604
H -1.082 2.521 1.676
C 1.097 -0.781 -3.332
H -0.209 -0.034 4.196
C -2.120 0.048 2.305
H -2.459 0.279 3.316
C -0.426 0.400 -1.665
H 2.906 -2.394 0.127
H 0.070 -1.385 3.100
H 0.551 2.244 2.281
H 1.219 -0.040 3.166
H -2.258 -1.020 2.132
H 1.012 -1.861 -3.484
H 1.409 -1.221 1.289
H -0.825 2.198 3.393
H 2.166 -0.561 -3.405
C 0.878 -0.755 0.471
C -0.491 1.943 2.385
C -0.184 0.105 0.730
C 1.286 -1.036 -0.834
C 0.357 -0.056 -4.445
H -1.662 1.354 -0.215
H -0.705 -0.301 -4.441
C 0.162 -0.304 3.207
C -0.646 0.437 2.145
C -0.831 0.679 -0.367
S 2.635 -2.134 -1.155
C 0.638 -0.459 -1.933
H 0.455 1.024 -4.349
H -0.950 0.866 -2.487

Rotational constants (GHz): 1.152, 0.419, 0.331

O/N=C/c1cnnc(Br)c1, C5H4BrN3O

14
O/N=C/c1cnnc(Br)c1
N -0.744 2.295 -0.390
C -2.321 0.649 -0.225
Br -4.150 0.200 -0.258
C -0.059 0.020 -0.003
C 0.199 1.389 -0.199
N 2.222 -0.587 0.198
H 0.739 -2.005 0.370
H 3.940 -1.264 0.382
O 3.068 -1.664 0.415
C -1.382 -0.364 -0.017
N -2.035 1.920 -0.404
C 1.001 -0.963 0.208
H 1.212 1.762 -0.200
H -1.691 -1.389 0.123

Rotational constants (GHz): 2.693, 0.382, 0.335